**Computed conformers (gas phase, atoms numbered as in the SMILES, hydrogens last, machine-learned potential, ±0.4 kJ/mol)**

C=C[C@H](F)C[C@@H](C=C)C(C)C

conformer,shape,relative energy (kJ/mol)
1,C1-C2-C3-F4 4°; C2-C3-C5-C6 -177°; C3-C5-C6-C7 69°; C5-C6-C7-C8 -117°; C5-C6-C9-C10 -63°,0.00
2,C1-C2-C3-F4 -124°; C2-C3-C5-C6 -179°; C3-C5-C6-C7 72°; C5-C6-C7-C8 12°; C5-C6-C9-C10 69°,4.88
3,C1-C2-C3-F4 -123°; C2-C3-C5-C6 -179°; C3-C5-C6-C7 71°; C5-C6-C7-C8 17°; C5-C6-C9-C10 -61°,4.95
4,C1-C2-C3-F4 6°; C2-C3-C5-C6 -59°; C3-C5-C6-C7 -179°; C5-C6-C7-C8 -119°; C5-C6-C9-C10 177°,6.92
5,C1-C2-C3-F4 -121°; C2-C3-C5-C6 -179°; C3-C5-C6-C7 -76°; C5-C6-C7-C8 -110°; C5-C6-C9-C10 54°,7.71

C=C[C@H](F)C[C@H](C=C)C(F)(F)F

conformer,shape,relative energy (kJ/mol)
1,C1-C2-C3-F4 -122°; C2-C3-C5-C6 176°; C3-C5-C6-C7 -158°; C5-C6-C7-C8 118°; C5-C6-C9-F10 -58°,0.00
2,C1-C2-C3-F4 4°; C2-C3-C5-C6 -179°; C3-C5-C6-C7 -154°; C5-C6-C7-C8 120°; C5-C6-C9-F10 -176°,0.09
3,C1-C2-C3-F4 -125°; C2-C3-C5-C6 -65°; C3-C5-C6-C7 -70°; C5-C6-C7-C8 -14°; C5-C6-C9-F10 61°,0.45
4,C1-C2-C3-F4 -125°; C2-C3-C5-C6 173°; C3-C5-C6-C7 -167°; C5-C6-C7-C8 -8°; C5-C6-C9-F10 55°,2.54
5,C1-C2-C3-F4 2°; C2-C3-C5-C6 178°; C3-C5-C6-C7 -166°; C5-C6-C7-C8 -9°; C5-C6-C9-F10 -66°,2.86

C=C[C@H](F)C[C@@H](C=C)C(F)(F)F

conformer,shape,relative energy (kJ/mol)
1,C1-C2-C3-F4 -126°; C2-C3-C5-C6 177°; C3-C5-C6-C7 67°; C5-C6-C7-C8 -113°; C5-C6-C9-F10 -61°,0.00
2,C1-C2-C3-F4 4°; C2-C3-C5-C6 -179°; C3-C5-C6-C7 67°; C5-C6-C7-C8 -112°; C5-C6-C9-F10 -61°,0.01
3,C1-C2-C3-F4 132°; C2-C3-C5-C6 177°; C3-C5-C6-C7 66°; C5-C6-C7-C8 -113°; C5-C6-C9-F10 59°,3.44
4,C1-C2-C3-F4 4°; C2-C3-C5-C6 54°; C3-C5-C6-C7 67°; C5-C6-C7-C8 -131°; C5-C6-C9-F10 177°,7.07
5,C1-C2-C3-F4 -125°; C2-C3-C5-C6 -60°; C3-C5-C6-C7 167°; C5-C6-C7-C8 -118°; C5-C6-C9-F10 -178°,7.74

C=C[C@H](C=O)C[C@H](F)C=C

conformer,shape,relative energy (kJ/mol)
1,C1-C2-C3-C4 -108°; C2-C3-C4-O5 -101°; C2-C3-C6-C7 -156°; C3-C6-C7-F8 66°; C6-C7-C9-C10 118°,0.00
2,C1-C2-C3-C4 -107°; C2-C3-C4-O5 -114°; C2-C3-C6-C7 -176°; C3-C6-C7-F8 177°; C6-C7-C9-C10 -118°,1.60
3,C1-C2-C3-C4 26°; C2-C3-C4-O5 -119°; C2-C3-C6-C7 -171°; C3-C6-C7-F8 178°; C6-C7-C9-C10 -118°,4.38
4,C1-C2-C3-C4 -107°; C2-C3-C4-O5 -135°; C2-C3-C6-C7 61°; C3-C6-C7-F8 -68°; C6-C7-C9-C10 -117°,5.87
5,C1-C2-C3-C4 -108°; C2-C3-C4-O5 -114°; C2-C3-C6-C7 -177°; C3-C6-C7-F8 176°; C6-C7-C9-C10 110°,5.95